Bonds broken and formed, calculated (gas phase, 298.15 K, bond dissociation enthalpies in kJ/mol, machine-learned potential, ±2 kJ/mol):

NC(Br)CCF + methane (C) → methylamine (CN) + FCCCBr
Broken: N-C in NC(Br)CCF 379.7, C-H in methane (C) 438.0
Formed: N-C in methylamine (CN) 352.4, C-H in FCCCBr 415.4
ΔH = 817.7 - 767.8 = 49.9 kJ/mol

CC(=O)CC(=O)N(C)CC(N)=O + hydrogen bromide (Br) → bromomethane (CBr) + CN(CC(N)=O)C(=O)CC=O
Broken: C-C in CC(=O)CC(=O)N(C)CC(N)=O 362.0, Br-H in hydrogen bromide (Br) 364.7
Formed: C-Br in bromomethane (CBr) 293.5, C-H in CN(CC(N)=O)C(=O)CC=O 375.5
ΔH = 726.7 - 669.0 = 57.7 kJ/mol